Geometry, calculated (isolated molecules, Å, at the energy minimum)

29
C10H14N2O3
N -0.03 -0.69 -1.73
O -0.96 1.41 0.08
H 0.25 1.85 -2.25
H -0.38 3.03 2.86
H -0.03 -3.52 0.16
N 2.19 2.24 -1.58
H 2.42 2.33 -2.56
C 0.29 1.91 -0.14
H -0.90 -2.81 2.57
C 0.93 1.55 -1.45
C -1.34 -1.93 0.66
H 0.79 -2.01 0.49
C -1.33 1.82 1.33
H 0.86 -2.55 -1.94
O 2.19 -0.50 -1.33
C -0.35 2.57 1.89
H -2.31 1.51 1.65
H 2.91 1.64 -1.19
C 0.71 2.63 0.93
H -2.36 -1.79 2.53
O -2.29 -1.54 0.01
H 1.65 3.14 1.00
H -0.91 -2.54 -2.00
H -0.91 -0.22 -1.61
C -0.08 -2.44 -0.01
C -0.04 -2.13 -1.49
H -0.74 -1.06 2.49
C 1.10 0.02 -1.50
C -1.35 -1.91 2.16

Structure: CC(=O)CCNC(=O)[C@H](N)c1ccco1

38
C15H21OP
H -0.91 -2.01 1.41
P 1.75 -0.29 1.50
H -0.09 1.30 1.32
C 0.63 -1.69 -2.28
H 1.43 -1.27 -4.16
H -2.96 -0.94 2.20
H 2.67 -1.33 -0.41
H 3.82 1.01 1.09
C -1.36 -1.22 0.81
H 3.61 0.57 2.79
C -2.52 -0.61 1.27
C -1.36 0.18 -1.12
H -2.99 1.58 -1.26
C 1.44 -1.03 -3.10
H -0.93 0.48 -2.07
H 3.41 -0.33 -2.68
H 4.15 -0.64 1.64
H 0.62 -2.43 -0.30
H 2.86 1.17 -0.87
C -0.74 -0.83 -0.37
C 0.96 1.37 1.58
O -4.23 1.08 0.88
H 2.35 0.88 -3.36
C 3.50 0.22 1.76
H -0.05 -2.43 -2.67
H 1.04 1.73 2.61
C -3.10 0.41 0.53
C 2.05 0.54 -1.25
C -4.85 0.70 2.09
H -5.17 -0.35 2.06
C 1.81 -0.65 -0.32
C 2.38 0.05 -2.65
H 1.16 1.16 -1.28
H -4.18 0.84 2.94
H 1.45 2.09 0.93
H -5.72 1.34 2.20
C 0.57 -1.46 -0.79
C -2.51 0.80 -0.68

Structure: COc1ccc([C@H]2C=CCC[C@H]2P(C)C)cc1

19
C6H11NO
C -2.52 1.41 -0.35
H -0.79 -2.03 0.53
H 1.81 0.92 1.18
C 1.57 0.88 0.11
H 1.46 -2.41 -0.11
C -0.58 0.11 0.57
C 1.98 -0.46 -0.45
H -2.71 -0.28 0.89
N 1.20 -1.49 0.23
H -1.86 2.09 -0.85
C -0.22 -1.26 0.01
H -3.58 1.56 -0.44
O 0.18 1.11 -0.07
H 3.04 -0.63 -0.27
H 1.81 -0.45 -1.54
H 2.09 1.70 -0.40
H -0.35 0.11 1.64
H -0.50 -1.27 -1.05
C -2.04 0.40 0.38

Structure: C=C[C@H]1CNCCO1